# Geometry, calculated (isolated molecules, Å, at the energy minimum)

27
C11H12ClFO2
H 1.30 4.56 1.90
C 1.20 -0.11 0.00
C 1.27 2.36 0.47
H 0.43 -2.71 -1.59
H 2.01 5.48 0.55
C -0.45 -2.65 -0.97
C -0.11 -0.16 -0.78
C 1.36 4.66 0.82
C -1.15 -3.81 -0.65
H -3.64 -2.46 1.22
H 0.36 4.82 0.43
C -2.74 -2.50 0.61
H 2.17 1.41 -1.20
H 2.95 1.10 0.33
F -2.96 -4.83 0.44
H 0.94 -0.27 1.05
C -2.28 -3.71 0.14
O 0.24 2.31 1.09
Cl 0.23 0.01 -2.54
C 1.97 1.18 -0.15
H 1.82 -0.95 -0.31
H -0.83 -4.78 -1.00
H -2.38 -0.39 0.64
H -0.72 0.71 -0.52
C -2.04 -1.35 0.28
O 1.95 3.49 0.24
C -0.89 -1.41 -0.50

Structure: COC(=O)CC[C@@H](Cl)c1ccc(F)cc1

22
C7H12N2O
H 1.97 0.83 -0.78
H 1.89 -0.42 0.48
C -0.86 -2.63 -1.23
H -1.71 -4.36 -2.42
C -0.59 0.09 1.21
O 0.99 1.76 1.39
H -1.31 0.72 1.74
C -1.32 -3.54 -1.87
C 0.75 3.12 1.09
N -0.33 -1.62 -0.50
H 1.30 3.70 1.83
H 1.34 -1.41 -1.71
C -1.31 -0.84 0.26
C 1.30 0.16 -0.25
H -0.31 3.35 1.15
N 0.29 0.96 0.44
H 1.11 3.37 0.09
H -0.02 -0.49 1.94
H 0.09 -0.18 -1.99
H -1.95 -0.26 -0.42
C 0.61 -0.77 -1.23
H -1.95 -1.53 0.81

Structure: C#CN1CCN(OC)CC1

16
C6H5F3N2
C -1.82 -0.94 0.59
C -0.57 -0.11 0.47
F -2.59 -0.58 1.60
H 0.89 2.21 2.21
C 0.75 1.51 1.40
N -0.35 0.76 1.45
C 0.28 -0.29 -0.63
F -2.57 -0.86 -0.53
F -1.53 -2.24 0.75
H 2.13 0.41 -1.49
H 2.54 2.04 0.34
H -0.89 -1.52 -1.76
C 1.66 1.42 0.35
H 0.57 -1.09 -2.47
N 0.07 -1.24 -1.61
C 1.43 0.51 -0.67

Structure: Nc1cccnc1C(F)(F)F